# Binding of pairs of molecules, calculated (isolated molecules, best geometry found, against the relaxed molecules far apart, ±0.004 eV)

pair                         interaction energy (eV)
CC with Clc1ccccc1           -0.112
CC#CBC[SiH3] with C#C        -0.135
CO[SiH2]C(N)=O with CCl      -0.250
O=NCCS with c1cc[nH]c1       -0.284
[C-]#[N+]CCCO with CNC(C)=O  -0.309
CC[C@@H](F)OC with CC(=O)O   -0.362

20
CC and Clc1ccccc1, interaction energy -0.112 eV
C -0.570 -1.028 2.249
C 0.773 -0.350 2.019
H -0.766 -1.783 1.487
H -0.605 -1.519 3.220
H -1.385 -0.306 2.214
H 0.970 0.404 2.780
H 0.804 0.142 1.048
H 1.589 -1.072 2.051
Cl -1.052 -2.427 -1.541
C -0.495 -0.788 -1.479
C 0.812 -0.501 -1.849
C 1.255 0.816 -1.789
C 0.400 1.827 -1.363
C -0.906 1.520 -0.998
C -1.363 0.208 -1.054
H 1.466 -1.296 -2.173
H 2.272 1.047 -2.072
H 0.751 2.848 -1.315
H -1.575 2.302 -0.666
H -2.374 -0.045 -0.770

19
CC#CBC[SiH3] and C#C, interaction energy -0.135 eV
C 2.105 -2.067 1.590
C 1.802 -1.065 0.577
C 1.547 -0.229 -0.270
B 1.225 0.826 -1.312
C -0.231 1.130 -1.726
Si -0.935 2.400 -0.523
H 2.447 -2.984 1.113
H 2.892 -1.716 2.254
H 1.224 -2.300 2.186
H 2.124 1.473 -1.754
H -0.310 1.586 -2.713
H -0.902 0.273 -1.653
H -2.311 2.745 -0.926
H -0.116 3.629 -0.535
H -0.952 1.856 0.848
C -1.812 -1.288 0.658
C -2.993 -1.494 0.768
H -0.768 -1.099 0.550
H -4.034 -1.676 0.868

18
CO[SiH2]C(N)=O and CCl, interaction energy -0.250 eV
C -3.194 -0.135 -2.226
O -2.061 0.079 -1.398
Si -0.891 -1.049 -1.187
C 0.346 -0.277 0.022
N 0.096 0.969 0.474
O 1.330 -0.936 0.352
H -3.781 0.779 -2.236
H -2.894 -0.372 -3.247
H -3.810 -0.946 -1.837
H -1.434 -2.291 -0.606
H -0.209 -1.361 -2.457
H 0.729 1.410 1.126
H -0.731 1.449 0.167
C 3.377 0.396 2.593
Cl 2.511 1.951 2.770
H 2.848 -0.198 1.855
H 4.387 0.620 2.273
H 3.380 -0.088 3.562